**Computed conformers (isolated molecules, atoms numbered as in the SMILES, hydrogens last, ±0.1 kcal/mol)**

CS(=O)(=O)CO/C=C\Br

| conformer | shape | relative energy (kcal/mol) |
| --- | --- | --- |
| 1 | C1-S2-C5-O6 53°; S2-C5-O6-C7 78°; C5-O6-C7-C8 -166° | 0.00 |
| 2 | C1-S2-C5-O6 63°; S2-C5-O6-C7 85°; C5-O6-C7-C8 81° | 2.39 |
| 3 | C1-S2-C5-O6 -179°; S2-C5-O6-C7 -80°; C5-O6-C7-C8 -170° | 4.36 |

C=CC[C@H](O)/C=C\c1ccc(F)cc1

| conformer | shape | relative energy (kcal/mol) |
| --- | --- | --- |
| 1 | C1-C2-C3-C4 118°; C2-C3-C4-O5 -179°; C3-C4-O5-H21 -178°; C3-C4-C6-C7 -121°; C6-C7-C8-C9 42° | 0.00 |
| 2 | C1-C2-C3-C4 -121°; C2-C3-C4-O5 -65°; C3-C4-O5-H21 177°; C3-C4-C6-C7 -109°; C6-C7-C8-C9 -145° | 0.13 |
| 3 | C1-C2-C3-C4 -110°; C2-C3-C4-O5 -166°; C3-C4-O5-H21 -174°; C3-C4-C6-C7 -125°; C6-C7-C8-C9 -135° | 0.70 |
| 4 | C1-C2-C3-C4 105°; C2-C3-C4-O5 -61°; C3-C4-O5-H21 46°; C3-C4-C6-C7 -103°; C6-C7-C8-C9 -95° | 1.22 |
| 5 | C1-C2-C3-C4 -118°; C2-C3-C4-O5 -169°; C3-C4-O5-H21 -169°; C3-C4-C6-C7 -112°; C6-C7-C8-C9 128° | 1.37 |

CN[C@H](N)[C@@](F)(Oc1nnnc(OC)c1NN)c1cc[nH]n1

| conformer | shape | relative energy (kcal/mol) |
| --- | --- | --- |
| 1 | C1-N2-C3-N4 -63°; N2-C3-N4-H28 72°; N2-C3-C5-F6 -167°; C3-C5-O7-C8 156°; C5-O7-C8-N9 51°; hydrogen bond N2-H···N22 2.23 Å; hydrogen bond N17-H···N2 2.14 Å | 0.00 |
| 2 | C1-N2-C3-N4 -71°; N2-C3-N4-H28 -175°; N2-C3-C5-F6 -56°; C3-C5-O7-C8 173°; C5-O7-C8-N9 10° | 1.57 |
| 3 | C1-N2-C3-N4 -65°; N2-C3-N4-H28 -45°; N2-C3-C5-F6 -162°; C3-C5-O7-C8 -38°; C5-O7-C8-N9 -42° | 1.65 |
| 4 | C1-N2-C3-N4 -61°; N2-C3-N4-H28 170°; N2-C3-C5-F6 -53°; C3-C5-O7-C8 -40°; C5-O7-C8-N9 98°; hydrogen bond N4-H···N9 2.20 Å | 2.67 |
| 5 | C1-N2-C3-N4 -150°; N2-C3-N4-H28 -72°; N2-C3-C5-F6 66°; C3-C5-O7-C8 -43°; C5-O7-C8-N9 -76°; hydrogen bond N17-H···N22 2.29 Å | 4.65 |